Computed torsional profiles of O=C1C[C@@H](C(=O)O)C(=O)O1 (isolated molecules, the rest relaxed at each angle, atoms numbered as in the SMILES, hydrogens last, from a machine-learned potential, ±0.004 eV):

{"c3_c4_c5_o6_angle_degrees": 0, "relative_energy_ev": 0.027}
{"c3_c4_c5_o6_angle_degrees": 60, "relative_energy_ev": 0.042}
{"c3_c4_c5_o6_angle_degrees": 120, "relative_energy_ev": 0.110}
{"c3_c4_c5_o6_angle_degrees": 180, "relative_energy_ev": 0.139}
{"c3_c4_c5_o6_angle_degrees": 240, "relative_energy_ev": 0.048}
{"c3_c4_c5_o6_angle_degrees": 300, "relative_energy_ev": 0.106}